Electron affinities of radicals (computed, isolated molecules, 298.15 K, ±0.03 eV)

{"radical": "[CH2]S(=O)(=O)c1cccc(C(=O)C[N+](=O)[O-])c1", "anion": "[CH2-]S(=O)(=O)c1cccc(C(=O)C[N+](=O)[O-])c1", "electron_affinity_ev": 2.903}
{"radical": "[CH2]C(=O)Oc1cc(SC)cc(C(=O)O)c1", "anion": "[CH2-]C(=O)Oc1cc(SC)cc(C(=O)O)c1", "electron_affinity_ev": 2.474}
{"radical": "CSc1cc(OC(C)=O)cc(C([O])=O)c1", "anion": "CSc1cc(OC(C)=O)cc(C(=O)[O-])c1", "electron_affinity_ev": 3.869}
{"radical": "[C]#CCNS(=O)(=O)c1cccc(SC)c1", "anion": "[C-]#CCNS(=O)(=O)c1cccc(SC)c1", "electron_affinity_ev": 3.854}
{"radical": "C#CC[N]S(=O)(=O)c1cccc(SC)c1", "anion": "C#CC[N-]S(=O)(=O)c1cccc(SC)c1", "electron_affinity_ev": 3.543}
{"radical": "COC(=O)[CH]C(=O)c1cccc(OC(C)=O)c1", "anion": "COC(=O)[CH-]C(=O)c1cccc(OC(C)=O)c1", "electron_affinity_ev": 3.019}
{"radical": "[CH2]C(=O)Oc1cccc(C(=O)CC(=O)OC)c1", "anion": "[CH2-]C(=O)Oc1cccc(C(=O)CC(=O)OC)c1", "electron_affinity_ev": 2.523}